Calculated effects of one substituent (isolated molecules, 298.15 K, machine-learned potential, ±0.5 kcal/mol)

**Bond dissociation enthalpy**

substituent: molecule, product, bond dissociation enthalpy (kcal/mol)
- amino: Nc1cccc2ccc(O)cc12, Nc1cccc2ccc(O)[c]c12 + [H], 112.6
- ethyl: CCc1cccc2ccc(O)cc12, CCc1cccc2ccc(O)[c]c12 + [H], 112.8
- formyl: O=Cc1cccc2ccc(O)cc12, O=Cc1cccc2ccc(O)[c]c12 + [H], 113.3
- H: Oc1ccc2ccccc2c1, Oc1[c]c2ccccc2cc1 + [H], 113.5
- carbamoyl: NC(=O)c1cccc2ccc(O)cc12, NC(=O)c1cccc2ccc(O)[c]c12 + [H], 113.6
- cyclopropyl: Oc1ccc2cccc(C3CC3)c2c1, Oc1[c]c2c(C3CC3)cccc2cc1 + [H], 113.6
- acetoxy: CC(=O)Oc1cccc2ccc(O)cc12, CC(=O)Oc1cccc2ccc(O)[c]c12 + [H], 114.2
- bromo: Oc1ccc2cccc(Br)c2c1, Oc1[c]c2c(Br)cccc2cc1 + [H], 114.3

- phenyl: Fc1ccc(-c2ccccc2)nn1, Fc1c[c]c(-c2ccccc2)nn1 + [H], 110.6
- isopropyl: CC(C)c1ccc(F)nn1, CC(C)c1[c]cc(F)nn1 + [H], 111.1
- methyl: Cc1ccc(F)nn1, Cc1[c]cc(F)nn1 + [H], 111.4
- mercapto: Fc1ccc(S)nn1, Fc1c[c]c(S)nn1 + [H], 112.3
- acetoxy: CC(=O)Oc1ccc(F)nn1, CC(=O)Oc1[c]cc(F)nn1 + [H], 113.2
- bromo: Fc1ccc(Br)nn1, Fc1c[c]c(Br)nn1 + [H], 113.3
- hydroxy: Oc1ccc(F)nn1, Oc1[c]cc(F)nn1 + [H], 113.7
- methylsulfonyl: CS(=O)(=O)c1ccc(F)nn1, CS(=O)(=O)c1[c]cc(F)nn1 + [H], 114.8

**Proton affinity**

substituent: molecule, product, proton affinity (kcal/mol)
- fluoro: C=Cc1ccnc(F)n1, C=Cc1ccnc(F)[nH+]1, 207.5
- acetoxy: C=Cc1ccnc(OC(C)=O)n1, C=Cc1ccnc(OC(C)=O)[nH+]1, 221.4
- methylthio: C=Cc1ccnc(SC)n1, C=Cc1ccnc(SC)[nH+]1, 221.5
- amino: C=Cc1ccnc(N)n1, C=Cc1ccnc(N)[nH+]1, 221.8
- methoxycarbonyl: C=Cc1ccnc(C(=O)OC)n1, C=Cc1ccnc(C(=O)OC)[nH+]1, 222.1
- acetyl: C=Cc1ccnc(C(C)=O)n1, C=Cc1ccnc(C(C)=O)[nH+]1, 222.3
- phenyl: C=Cc1ccnc(-c2ccccc2)n1, C=Cc1ccnc(-c2ccccc2)[nH+]1, 222.9
- cyclopropyl: C=Cc1ccnc(C2CC2)n1, C=Cc1ccnc(C2CC2)[nH+]1, 225.0